# Reaction enthalpies from bond strengths, calculated (gas phase, 298.15 K, bond dissociation enthalpies in kcal/mol, machine-learned potential, ±0.5 kcal/mol)

C=C(O)CC(C)(C)C + C → C=C(O)CC + CC(C)C: ΔH 4.1 kcal/mol
  broken: C-C in C=C(O)CC(C)(C)C 74.0, C-H in C 104.7
  formed: C-C in C=C(O)CC 77.8, C-H in CC(C)C 96.8

C#CC1CCCC1S + C → C#CC1CCCC1C + S: ΔH -0.9 kcal/mol
  broken: C-S in C#CC1CCCC1S 73.7, C-H in C 104.7
  formed: C-C in C#CC1CCCC1C 88.4, S-H in S 90.9